Conformers (computed, gas phase, atoms numbered as in the SMILES, hydrogens last, ±0.4 kJ/mol)

O=C(O)CSC(=O)CCl:

conformer: shape | energy above the lowest (kJ/mol)
1: O1-C2-O3-H10 -1°; O1-C2-C4-S5 17°; C2-C4-S5-C6 68°; C4-S5-C6-O7 2°; S5-C6-C8-Cl9 79° | 0.0
2: O1-C2-O3-H10 -1°; O1-C2-C4-S5 13°; C2-C4-S5-C6 70°; C4-S5-C6-O7 2°; S5-C6-C8-Cl9 90° | 0.1
3: O1-C2-O3-H10 -179°; O1-C2-C4-S5 105°; C2-C4-S5-C6 83°; C4-S5-C6-O7 -5°; S5-C6-C8-Cl9 -179°; hydrogen bond O3-H···O7 1.86 Å | 1.6
4: O1-C2-O3-H10 -2°; O1-C2-C4-S5 159°; C2-C4-S5-C6 -63°; C4-S5-C6-O7 3°; S5-C6-C8-Cl9 77° | 2.0
5: O1-C2-O3-H10 0°; O1-C2-C4-S5 0°; C2-C4-S5-C6 -180°; C4-S5-C6-O7 0°; S5-C6-C8-Cl9 179° | 2.9

14
O=C(O)CSC(=O)CCl conformer 1, 0.0 kJ/mol
O -1.73 1.36 -0.24
C -0.90 1.31 -1.10
O -1.19 1.39 -2.42
C 0.59 1.19 -0.91
S 1.05 0.65 0.73
C 0.42 -0.99 0.62
O -0.10 -1.43 -0.38
C 0.59 -1.81 1.88
Cl -0.65 -1.35 3.06
H -2.14 1.49 -2.48
H 1.00 0.51 -1.65
H 1.04 2.17 -1.06
H 1.56 -1.64 2.33
H 0.46 -2.86 1.63

14
O=C(O)CSC(=O)CCl conformer 2, 0.1 kJ/mol
O -0.18 2.15 -0.48
C 0.65 1.50 -1.05
O 0.99 1.71 -2.34
C 1.48 0.38 -0.48
S 0.88 -0.20 1.11
C -0.58 -0.99 0.52
O -0.89 -1.04 -0.64
C -1.43 -1.59 1.63
Cl -2.58 -0.36 2.20
H 0.44 2.44 -2.66
H 1.52 -0.44 -1.19
H 2.50 0.75 -0.32
H -0.82 -1.89 2.47
H -1.99 -2.42 1.22

14
O=C(O)CSC(=O)CCl conformer 3, 1.6 kJ/mol
O -0.31 2.73 2.05
C -0.61 1.75 1.43
O -1.09 0.65 2.02
C -0.47 1.68 -0.08
S 0.95 0.68 -0.61
C 0.22 -0.92 -0.53
O -0.89 -1.14 -0.10
C 1.16 -1.99 -1.05
Cl 0.43 -3.60 -1.00
H -1.25 -0.03 1.35
H -0.28 2.68 -0.46
H -1.36 1.26 -0.54
H 2.06 -2.00 -0.43
H 1.44 -1.77 -2.07

14
O=C(O)CSC(=O)CCl conformer 4, 2.0 kJ/mol
O -2.17 1.93 1.06
C -1.24 1.64 0.36
O -1.33 1.55 -0.98
C 0.15 1.43 0.90
S 1.28 0.46 -0.11
C 0.38 -1.06 -0.07
O -0.69 -1.18 0.48
C 1.05 -2.20 -0.81
Cl 2.38 -2.85 0.18
H -2.25 1.73 -1.20
H 0.05 0.98 1.88
H 0.62 2.41 1.01
H 0.32 -2.99 -0.96
H 1.47 -1.87 -1.75

O=CCC(=O)SCCCl:

1: O1-C2-C3-C4 138°; C2-C3-C4-O5 53°; C3-C4-S6-C7 180°; C4-S6-C7-C8 -80°; S6-C7-C8-Cl9 -179° | 0.0
2: O1-C2-C3-C4 -139°; C2-C3-C4-O5 -54°; C3-C4-S6-C7 180°; C4-S6-C7-C8 80°; S6-C7-C8-Cl9 66° | 2.0
3: O1-C2-C3-C4 1°; C2-C3-C4-O5 86°; C3-C4-S6-C7 173°; C4-S6-C7-C8 -78°; S6-C7-C8-Cl9 -178° | 2.7
4: O1-C2-C3-C4 -132°; C2-C3-C4-O5 -7°; C3-C4-S6-C7 180°; C4-S6-C7-C8 -79°; S6-C7-C8-Cl9 -178° | 3.8
5: O1-C2-C3-C4 132°; C2-C3-C4-O5 8°; C3-C4-S6-C7 180°; C4-S6-C7-C8 78°; S6-C7-C8-Cl9 66° | 5.2

16
O=CCC(=O)SCCCl conformer 1, 0.0 kJ/mol
O 1.21 0.50 3.68
C 0.60 -0.18 2.90
C -0.61 0.33 2.14
C -0.55 -0.12 0.70
O -0.41 -1.27 0.38
S -0.70 1.20 -0.47
C -0.58 0.25 -2.00
C 0.86 -0.08 -2.32
Cl 0.93 -1.00 -3.85
H 0.88 -1.22 2.68
H -0.68 1.41 2.24
H -1.50 -0.13 2.57
H -1.17 -0.66 -1.87
H -1.03 0.86 -2.78
H 1.45 0.81 -2.45
H 1.29 -0.71 -1.55

16
O=CCC(=O)SCCCl conformer 2, 2.0 kJ/mol
O -2.45 2.59 1.58
C -1.84 1.55 1.70
C -0.33 1.48 1.63
C 0.11 0.26 0.85
O -0.28 -0.85 1.12
S 1.20 0.63 -0.48
C 1.45 -1.05 -1.10
C 0.33 -1.55 -1.97
Cl 0.21 -0.62 -3.49
H -2.35 0.59 1.86
H 0.04 1.33 2.66
H 0.08 2.41 1.24
H 2.39 -1.03 -1.65
H 1.55 -1.70 -0.23
H 0.51 -2.58 -2.25
H -0.63 -1.47 -1.47

16
O=CCC(=O)SCCCl conformer 3, 2.7 kJ/mol
O 1.50 -0.26 2.15
C 1.93 -1.23 1.58
C 1.62 -1.57 0.14
C 0.73 -0.53 -0.49
O 1.15 0.47 -1.00
S -0.99 -0.92 -0.38
C -1.67 0.61 -1.04
C -1.63 1.70 0.01
Cl -2.35 3.20 -0.66
H 2.60 -1.94 2.09
H 1.17 -2.57 0.11
H 2.56 -1.62 -0.41
H -1.09 0.89 -1.91
H -2.69 0.39 -1.35
H -2.21 1.43 0.88
H -0.61 1.94 0.29

16
O=CCC(=O)SCCCl conformer 4, 3.8 kJ/mol
O 3.31 1.90 -1.80
C 2.39 1.81 -1.02
C 2.10 0.54 -0.25
C 0.63 0.17 -0.33
O -0.21 0.87 -0.83
S 0.28 -1.41 0.39
C -1.50 -1.46 0.10
C -2.25 -0.62 1.12
Cl -4.00 -0.74 0.81
H 1.72 2.66 -0.82
H 2.35 0.71 0.80
H 2.72 -0.27 -0.62
H -1.69 -1.11 -0.91
H -1.79 -2.51 0.18
H -2.07 -0.97 2.13
H -1.98 0.42 1.03

O=CCC(=O)SCc1cccs1:

1: O1-C2-C3-C4 137°; C2-C3-C4-O5 55°; C3-C4-S6-C7 -179°; C4-S6-C7-C8 84°; S6-C7-C8-C9 -93° | 0.0
2: O1-C2-C3-C4 136°; C2-C3-C4-O5 57°; C3-C4-S6-C7 179°; C4-S6-C7-C8 178°; S6-C7-C8-C9 99° | 4.4
3: O1-C2-C3-C4 -137°; C2-C3-C4-O5 -56°; C3-C4-S6-C7 -179°; C4-S6-C7-C8 178°; S6-C7-C8-C9 98° | 4.5
4: O1-C2-C3-C4 139°; C2-C3-C4-O5 53°; C3-C4-S6-C7 -180°; C4-S6-C7-C8 166°; S6-C7-C8-C9 95° | 4.5
5: O1-C2-C3-C4 3°; C2-C3-C4-O5 84°; C3-C4-S6-C7 175°; C4-S6-C7-C8 -176°; S6-C7-C8-C9 -103° | 9.7

O=CCSC(=O)CC(F)F:

1: O1-C2-C3-S4 129°; C2-C3-S4-C5 86°; C3-S4-C5-O6 -2°; S4-C5-C7-C8 138°; C5-C7-C8-F9 -68° | 0.0
2: O1-C2-C3-S4 128°; C2-C3-S4-C5 82°; C3-S4-C5-O6 1°; S4-C5-C7-C8 -134°; C5-C7-C8-F9 -175° | 0.2
3: O1-C2-C3-S4 172°; C2-C3-S4-C5 -63°; C3-S4-C5-O6 2°; S4-C5-C7-C8 -134°; C5-C7-C8-F9 -176° | 1.5
4: O1-C2-C3-S4 170°; C2-C3-S4-C5 -62°; C3-S4-C5-O6 -1°; S4-C5-C7-C8 136°; C5-C7-C8-F9 175° | 2.2
5: O1-C2-C3-S4 0°; C2-C3-S4-C5 -174°; C3-S4-C5-O6 0°; S4-C5-C7-C8 135°; C5-C7-C8-F9 -68° | 5.1

16
O=CCSC(=O)CC(F)F conformer 1, 0.0 kJ/mol
O -0.44 1.99 3.57
C -0.15 1.36 2.59
C -0.53 -0.08 2.39
S -1.35 -0.31 0.80
C 0.08 -0.53 -0.21
O 1.21 -0.47 0.20
C -0.24 -0.83 -1.66
C 0.67 -0.05 -2.58
F 0.38 1.28 -2.49
F 0.44 -0.42 -3.86
H 0.42 1.82 1.76
H 0.36 -0.70 2.39
H -1.22 -0.40 3.18
H -1.28 -0.59 -1.90
H -0.08 -1.89 -1.82
H 1.72 -0.18 -2.36

16
O=CCSC(=O)CC(F)F conformer 2, 0.2 kJ/mol
O -3.16 2.83 -0.21
C -2.39 1.92 -0.08
C -1.55 1.38 -1.21
S 0.19 1.32 -0.74
C 0.18 -0.21 0.15
O -0.80 -0.90 0.27
C 1.52 -0.56 0.75
C 1.85 -2.01 0.47
F 3.00 -2.34 1.11
F 2.06 -2.18 -0.86
H -2.24 1.42 0.89
H -1.86 0.36 -1.44
H -1.64 2.02 -2.08
H 1.45 -0.42 1.83
H 2.32 0.06 0.36
H 1.07 -2.70 0.78

16
O=CCSC(=O)CC(F)F conformer 3, 1.5 kJ/mol
O -1.42 1.26 3.24
C -0.70 0.60 2.54
C -1.12 -0.78 2.05
S -0.00 -1.48 0.84
C -0.24 -0.27 -0.42
O -0.96 0.69 -0.28
C 0.53 -0.53 -1.69
C 1.21 0.74 -2.16
F 1.82 0.51 -3.35
F 2.19 1.07 -1.27
H 0.30 0.94 2.23
H -1.12 -1.46 2.90
H -2.13 -0.72 1.66
H -0.18 -0.84 -2.46
H 1.28 -1.31 -1.57
H 0.54 1.58 -2.26

16
O=CCSC(=O)CC(F)F conformer 4, 2.2 kJ/mol
O -1.68 -2.95 1.88
C -1.41 -1.78 1.76
C -0.03 -1.24 2.09
S 0.21 0.46 1.56
C 0.01 0.20 -0.17
O -0.21 -0.89 -0.65
C 0.11 1.46 -1.01
C 0.95 1.21 -2.23
F 0.92 2.31 -3.03
F 2.24 1.01 -1.86
H -2.16 -1.04 1.42
H 0.09 -1.24 3.17
H 0.72 -1.88 1.64
H -0.90 1.72 -1.33
H 0.53 2.29 -0.44
H 0.63 0.35 -2.81

C=CCC(N)=S:

1: C1-C2-C3-C4 112°; C2-C3-C4-N5 -38°; C3-C4-N5-H12 5° | 0.0
2: C1-C2-C3-C4 -8°; C2-C3-C4-N5 -72°; C3-C4-N5-H12 176° | 6.5
3: C1-C2-C3-C4 116°; C2-C3-C4-N5 81°; C3-C4-N5-H12 -178° | 8.1

13
C=CCC(N)=S conformer 1, 0.0 kJ/mol
C 1.75 0.99 0.32
C 0.44 1.06 0.10
C -0.28 0.22 -0.91
C -1.23 -0.79 -0.29
N -0.78 -1.35 0.84
S -2.66 -1.20 -0.99
H 2.38 0.32 -0.24
H 2.23 1.62 1.06
H -0.17 1.75 0.67
H -0.86 0.83 -1.59
H 0.44 -0.34 -1.51
H 0.08 -1.04 1.26
H -1.34 -2.05 1.29

13
C=CCC(N)=S conformer 2, 6.5 kJ/mol
C 0.13 0.38 -1.74
C 0.69 -0.58 -1.01
C 0.28 -0.98 0.38
C -0.73 -0.06 1.02
N -0.23 1.13 1.38
S -2.30 -0.48 1.25
H -0.69 0.98 -1.37
H 0.47 0.58 -2.75
H 1.49 -1.17 -1.44
H 1.17 -1.03 1.01
H -0.14 -1.99 0.36
H -0.85 1.82 1.77
H 0.71 1.40 1.13

13
C=CCC(N)=S conformer 3, 8.1 kJ/mol
C 1.47 0.46 1.65
C 0.33 0.08 1.09
C -0.25 0.73 -0.14
C -0.30 -0.25 -1.29
N -1.36 -1.08 -1.26
S 0.86 -0.34 -2.44
H 2.05 1.28 1.24
H 1.86 -0.04 2.53
H -0.23 -0.75 1.51
H 0.37 1.57 -0.44
H -1.26 1.09 0.07
H -1.45 -1.78 -1.97
H -2.08 -0.98 -0.56

CN(C)CC(N)=S:

1: C1-N2-C4-C5 161°; N2-C4-C5-N6 -28°; C4-C5-N6-H16 6° | 0.0
2: C1-N2-C4-C5 -64°; N2-C4-C5-N6 87°; C4-C5-N6-H16 5° | 21.9
3: C1-N2-C4-C5 -67°; N2-C4-C5-N6 142°; C4-C5-N6-H16 176° | 26.4

17
CN(C)CC(N)=S conformer 1, 0.0 kJ/mol
C 1.59 -0.34 1.14
N 0.61 -0.03 0.11
C 0.68 -1.02 -0.96
C -0.73 0.01 0.67
C -1.71 0.75 -0.22
N -1.13 1.68 -0.98
S -3.32 0.45 -0.18
H 1.41 -1.32 1.60
H 1.56 0.42 1.92
H 2.59 -0.35 0.70
H 0.49 -2.03 -0.59
H 1.67 -0.99 -1.42
H -0.06 -0.79 -1.72
H -0.70 0.55 1.62
H -1.14 -0.99 0.87
H -0.12 1.75 -0.97
H -1.69 2.24 -1.59

17
CN(C)CC(N)=S conformer 2, 21.9 kJ/mol
C -0.74 -1.41 0.27
N -0.75 -0.32 -0.68
C -1.71 0.71 -0.30
C 0.57 0.20 -1.00
C 1.31 0.85 0.16
N 2.02 0.00 0.92
S 1.18 2.45 0.52
H -0.44 -1.10 1.29
H -0.05 -2.19 -0.07
H -1.74 -1.84 0.32
H -1.51 1.15 0.68
H -2.70 0.26 -0.28
H -1.70 1.51 -1.04
H 0.46 0.95 -1.78
H 1.17 -0.62 -1.39
H 2.11 -0.97 0.67
H 2.51 0.35 1.72

17
CN(C)CC(N)=S conformer 3, 26.4 kJ/mol
C -0.60 -1.37 0.64
N -0.82 -0.31 -0.33
C -1.04 -0.86 -1.65
C 0.29 0.60 -0.36
C 0.45 1.42 0.92
N 1.73 1.62 1.26
S -0.81 2.06 1.75
H 0.30 -1.96 0.41
H -0.50 -0.94 1.63
H -1.46 -2.04 0.64
H -1.92 -1.51 -1.62
H -1.24 -0.05 -2.36
H -0.19 -1.45 -2.02
H 0.14 1.32 -1.17
H 1.25 0.08 -0.56
H 1.93 2.21 2.06
H 2.48 1.19 0.76